Computed geometry (gas phase, Å, at the energy minimum)

22
C8H11NO2
C -0.1917 2.1069 -0.9580
H 1.2833 1.2873 -2.2873
C -0.1163 -0.4070 0.3074
O -0.2150 -2.8129 0.0402
C -0.9691 0.5951 0.7581
N -0.2726 3.3300 -1.6249
O -1.5491 -2.7177 -0.5062
C 0.6560 1.0987 -1.4255
H 1.2545 -3.0139 2.1248
H -1.6820 2.6041 0.5050
H 2.0718 -1.9985 0.9257
H -1.6197 0.3999 1.6011
H 1.3539 -0.9068 -1.1739
C 1.2648 -2.0324 1.6557
C 0.6934 -0.1367 -0.7964
H -1.4182 -2.0639 -1.2060
H 0.5588 3.5840 -2.1311
H -0.8812 -1.8214 1.7087
H -0.6049 4.0917 -1.0579
H 1.4559 -1.2751 2.4133
C -1.0065 1.8399 0.1426
C -0.0662 -1.7516 0.9845
SMILES: C[C@H](OO)c1ccc(N)cc1

34
C12H15ClN6
H 2.7036 1.3380 0.8275
C 0.1132 -0.8372 -0.3522
N -1.9398 0.3686 0.0062
C 0.1550 1.2117 0.6981
Cl 0.8684 1.9840 3.1700
C 0.7905 -2.1460 -2.3687
H 2.9018 -2.7906 -0.8165
H 2.5003 -1.8289 0.6122
H 2.8162 -1.0276 -0.9266
H 0.4271 -3.2590 0.9019
C 0.8956 -2.0482 -0.8408
N -1.7685 3.6587 0.3445
H -0.2327 -2.2921 -2.7075
N 0.7967 0.1485 0.2353
H -2.1897 3.5067 -0.5639
C 1.0019 2.2866 1.3205
N -4.5495 2.0111 1.5660
H -1.5756 2.7084 2.1780
H 1.1894 -1.2463 -2.8379
C -3.4173 2.1674 1.3918
H -2.2197 4.4695 0.7487
C 0.3516 -3.3236 -0.1838
H 0.5483 3.2639 1.2083
C -1.9904 2.4903 1.1919
H 0.9482 -4.1737 -0.5143
N 2.3076 2.2668 0.8282
C 2.3694 -1.9068 -0.4659
C -1.2392 1.3078 0.6188
H 1.3798 -2.9965 -2.7115
H 2.9108 2.9326 1.2834
H -0.6839 -3.5230 -0.4493
C -1.2780 -0.6837 -0.4868
N -2.7805 -2.3980 -1.7334
C -2.1105 -1.6391 -1.1723
SMILES: CC(C)(C)c1nc([C@H](N)Cl)c([C@@H](N)C#N)nc1C#N